## Conformers (computed, gas phase, atoms numbered as in the SMILES, hydrogens last, ±0.4 kJ/mol)

### C#C[C@@H]1Cc2cc(C)c(O)cc2OC[C@H]1O

conformer	shape	ΔE (kJ/mol)
1	C7-C9-O10-H25 -180°; C14-C15-O16-H30 175°	0.0
2	C7-C9-O10-H25 179°; C14-C15-O16-H30 175°	8.5
3	C7-C9-O10-H25 -1°; C14-C15-O16-H30 175°	10.3
4	C7-C9-O10-H25 -180°; C14-C15-O16-H30 -79°	12.2
5	C7-C9-O10-H25 179°; C14-C15-O16-H30 -70°	18.3

### C#C[C@@H]1Cc2cc(OCC)cnc2C1

conformer	shape	ΔE (kJ/mol)
1	C6-C7-O8-C9 -179°; C7-O8-C9-C10 179°	0.0
2	C6-C7-O8-C9 -1°; C7-O8-C9-C10 -180°	0.6
3	C6-C7-O8-C9 179°; C7-O8-C9-C10 -179°	2.8
4	C6-C7-O8-C9 0°; C7-O8-C9-C10 179°	3.4
5	C6-C7-O8-C9 -179°; C7-O8-C9-C10 79°	5.0

### C#C[C@@H]1Cc2ccccc2C[C@@H]1[C@@H](C)n1nnnc1CO

conformer	shape	ΔE (kJ/mol)
1	C11-C12-C13-C14 58°; C12-C13-N15-N16 -59°; N18-C19-C20-O21 91°; C19-C20-O21-H39 70°	0.0
2	C11-C12-C13-C14 60°; C12-C13-N15-N16 -59°; N18-C19-C20-O21 -11°; C19-C20-O21-H39 15°; hydrogen bond O21-H···N18 2.16 Å	0.1
3	C11-C12-C13-C14 46°; C12-C13-N15-N16 -59°; N18-C19-C20-O21 -121°; C19-C20-O21-H39 68°	8.1
4	C11-C12-C13-C14 49°; C12-C13-N15-N16 -61°; N18-C19-C20-O21 -21°; C19-C20-O21-H39 24°; hydrogen bond O21-H···N18 2.19 Å	10.2